Calculated enthalpies of isomers (isolated molecules, 298.15 K, ±1.3 kJ/mol)

C5H9F3N2O:

isomer,relative enthalpy (kJ/mol)
N[C@@H]1CC[C@@H](OC(F)(F)F)N1,0
N[C@@H]1CC[C@H](OC(F)(F)F)N1,0

C13H24ClNO4S:

isomer,relative enthalpy (kJ/mol)
CC(C)[C@@H](C(C)(C)[C@@H]1[C@H](Cl)CN[C@H]1C(=O)O)S(C)(=O)=O,0
CC(C)[C@@H](C(C)(C)[C@H]1[C@@H](C(=O)O)NC[C@@H]1Cl)S(C)(=O)=O,33
CC(C)[C@@H](C(C)(C)[C@@H]1[C@@H](Cl)CN[C@H]1C(=O)O)S(C)(=O)=O,3
CC(C)[C@@H](C(C)(C)[C@@H]1[C@H](Cl)CN[C@@H]1C(=O)O)S(C)(=O)=O,19

C14H18ClFN4O3S:

isomer,relative enthalpy (kJ/mol)
C=C(F)[C@@H]([C@H](Cl)c1ccc(/C=N\O)cn1)S(=O)(=O)C1CNCNC1,14
C=C(F)[C@@H]([C@@H](Cl)c1ccc(/C=N\O)cn1)S(=O)(=O)C1CNCNC1,26
C=C(F)[C@@H]([C@H](Cl)c1ccc(/C=N/O)cn1)S(=O)(=O)C1CNCNC1,4
C=C(F)[C@@H]([C@@H](Cl)c1ccc(/C=N/O)cn1)S(=O)(=O)C1CNCNC1,0

C15H22N4O3:

isomer,relative enthalpy (kJ/mol)
CCOc1cc(NC(=O)N[C@@H]2CC[C@@H]3CCO[C@@H]3C2)cnn1,0
CCOc1cc(NC(=O)N[C@@H]2CC[C@@H]3CCO[C@H]3C2)cnn1,15
CCOc1cc(NC(=O)N[C@@H]2CC[C@H]3CCO[C@H]3C2)cnn1,0
CCOc1cc(NC(=O)N[C@@H]2CC[C@H]3CCO[C@@H]3C2)cnn1,4